Bond lengths and angles, computed (gas phase, atoms numbered as in the SMILES, hydrogens last)

ON[C@@H]1CCCC[C@H]2OCC[C@@H]2C1:

{"bond": "O1-N2", "length_angstrom": 1.440}
{"bond": "N2-C3", "length_angstrom": 1.468}
{"bond": "C3-C4", "length_angstrom": 1.532}
{"bond": "C4-C5", "length_angstrom": 1.532}
{"bond": "C5-C6", "length_angstrom": 1.527}
{"bond": "C6-C7", "length_angstrom": 1.526}
{"bond": "C7-C8", "length_angstrom": 1.524}
{"bond": "C8-O9", "length_angstrom": 1.437}
{"bond": "O9-C10", "length_angstrom": 1.419}
{"bond": "C10-C11", "length_angstrom": 1.514}
{"bond": "C11-C12", "length_angstrom": 1.531}
{"bond": "C12-C13", "length_angstrom": 1.524}
{"bond": "C13-C3", "length_angstrom": 1.529}
{"bond": "C12-C8", "length_angstrom": 1.542}

{"angle": "O1-N2-C3", "value_degrees": 107.4}
{"angle": "N2-C3-C4", "value_degrees": 108.9}
{"angle": "N2-C3-C13", "value_degrees": 105.4}
{"angle": "C4-C3-C13", "value_degrees": 114.2}
{"angle": "C3-C4-C5", "value_degrees": 115.4}
{"angle": "C4-C5-C6", "value_degrees": 117.4}
{"angle": "C5-C6-C7", "value_degrees": 117.0}
{"angle": "C6-C7-C8", "value_degrees": 116.2}
{"angle": "C7-C8-O9", "value_degrees": 109.0}
{"angle": "C7-C8-C12", "value_degrees": 114.3}
{"angle": "O9-C8-C12", "value_degrees": 106.8}
{"angle": "C8-O9-C10", "value_degrees": 108.5}
{"angle": "O9-C10-C11", "value_degrees": 104.3}
{"angle": "C10-C11-C12", "value_degrees": 101.6}

ON[C@@H]1CCCC[C@H]2OCC[C@H]2C1:

{"bond": "O1-N2", "length_angstrom": 1.442}
{"bond": "N2-C3", "length_angstrom": 1.468}
{"bond": "C3-C4", "length_angstrom": 1.531}
{"bond": "C4-C5", "length_angstrom": 1.534}
{"bond": "C5-C6", "length_angstrom": 1.525}
{"bond": "C6-C7", "length_angstrom": 1.523}
{"bond": "C7-C8", "length_angstrom": 1.515}
{"bond": "C8-O9", "length_angstrom": 1.426}
{"bond": "O9-C10", "length_angstrom": 1.416}
{"bond": "C10-C11", "length_angstrom": 1.518}
{"bond": "C11-C12", "length_angstrom": 1.546}
{"bond": "C12-C13", "length_angstrom": 1.534}
{"bond": "C13-C3", "length_angstrom": 1.531}
{"bond": "C12-C8", "length_angstrom": 1.561}

{"angle": "O1-N2-C3", "value_degrees": 107.9}
{"angle": "N2-C3-C4", "value_degrees": 113.5}
{"angle": "N2-C3-C13", "value_degrees": 107.3}
{"angle": "C4-C3-C13", "value_degrees": 117.5}
{"angle": "C3-C4-C5", "value_degrees": 116.1}
{"angle": "C4-C5-C6", "value_degrees": 113.6}
{"angle": "C5-C6-C7", "value_degrees": 114.4}
{"angle": "C6-C7-C8", "value_degrees": 113.3}
{"angle": "C7-C8-O9", "value_degrees": 107.7}
{"angle": "C7-C8-C12", "value_degrees": 119.4}
{"angle": "O9-C8-C12", "value_degrees": 105.5}
{"angle": "C8-O9-C10", "value_degrees": 105.3}
{"angle": "O9-C10-C11", "value_degrees": 103.7}
{"angle": "C10-C11-C12", "value_degrees": 103.7}

CCOc1ccc(NC)cc1:

{"bond": "C1-C2", "length_angstrom": 1.508}
{"bond": "C2-O3", "length_angstrom": 1.417}
{"bond": "O3-C4", "length_angstrom": 1.366}
{"bond": "C4:C5", "length_angstrom": 1.386}
{"bond": "C5:C6", "length_angstrom": 1.400}
{"bond": "C6:C7", "length_angstrom": 1.390}
{"bond": "C7-N8", "length_angstrom": 1.398}
{"bond": "N8-C9", "length_angstrom": 1.446}
{"bond": "C7:C10", "length_angstrom": 1.404}
{"bond": "C10:C11", "length_angstrom": 1.379}
{"bond": "C11:C4", "length_angstrom": 1.398}

{"angle": "C1-C2-O3", "value_degrees": 107.5}
{"angle": "C2-O3-C4", "value_degrees": 116.8}
{"angle": "O3-C4-C5", "value_degrees": 125.0}
{"angle": "O3-C4-C11", "value_degrees": 115.8}
{"angle": "C5-C4-C11", "value_degrees": 119.1}
{"angle": "C4-C5-C6", "value_degrees": 120.2}
{"angle": "C5-C6-C7", "value_degrees": 121.0}
{"angle": "C6-C7-N8", "value_degrees": 122.7}
{"angle": "C6-C7-C10", "value_degrees": 118.1}
{"angle": "N8-C7-C10", "value_degrees": 119.2}
{"angle": "C7-N8-C9", "value_degrees": 118.8}
{"angle": "C7-C10-C11", "value_degrees": 121.1}
{"angle": "C10-C11-C4", "value_degrees": 120.4}

N#CCNC(=O)Nc1cccs1:

{"bond": "N1#C2", "length_angstrom": 1.156}
{"bond": "C2-C3", "length_angstrom": 1.473}
{"bond": "C3-N4", "length_angstrom": 1.440}
{"bond": "N4-C5", "length_angstrom": 1.373}
{"bond": "C5=O6", "length_angstrom": 1.214}
{"bond": "C5-N7", "length_angstrom": 1.379}
{"bond": "N7-C8", "length_angstrom": 1.401}
{"bond": "C8:C9", "length_angstrom": 1.368}
{"bond": "C9:C10", "length_angstrom": 1.420}
{"bond": "C10:C11", "length_angstrom": 1.367}
{"bond": "C11:S12", "length_angstrom": 1.709}
{"bond": "S12:C8", "length_angstrom": 1.730}

{"angle": "N1-C2-C3", "value_degrees": 177.9}
{"angle": "C2-C3-N4", "value_degrees": 112.4}
{"angle": "C3-N4-C5", "value_degrees": 118.4}
{"angle": "N4-C5-O6", "value_degrees": 123.3}
{"angle": "N4-C5-N7", "value_degrees": 114.9}
{"angle": "O6-C5-N7", "value_degrees": 121.8}
{"angle": "C5-N7-C8", "value_degrees": 125.3}
{"angle": "N7-C8-C9", "value_degrees": 127.3}
{"angle": "N7-C8-S12", "value_degrees": 121.4}
{"angle": "C9-C8-S12", "value_degrees": 111.3}
{"angle": "C8-C9-C10", "value_degrees": 112.5}
{"angle": "C9-C10-C11", "value_degrees": 112.5}
{"angle": "C10-C11-S12", "value_degrees": 112.0}
{"angle": "C11-S12-C8", "value_degrees": 91.7}

O=S(=O)(Nc1cncc(O)c1)c1ncnc2c1CC2:

{"bond": "O1=S2", "length_angstrom": 1.425}
{"bond": "S2=O3", "length_angstrom": 1.421}
{"bond": "S2-N4", "length_angstrom": 1.641}
{"bond": "N4-C5", "length_angstrom": 1.422}
{"bond": "C5:C6", "length_angstrom": 1.391}
{"bond": "C6:N7", "length_angstrom": 1.333}
{"bond": "N7:C8", "length_angstrom": 1.329}
{"bond": "C8:C9", "length_angstrom": 1.395}
{"bond": "C9-O10", "length_angstrom": 1.359}
{"bond": "C9:C11", "length_angstrom": 1.385}
{"bond": "S2-C12", "length_angstrom": 1.778}
{"bond": "C12:N13", "length_angstrom": 1.341}
{"bond": "N13:C14", "length_angstrom": 1.332}
{"bond": "C14:N15", "length_angstrom": 1.350}
{"bond": "N15:C16", "length_angstrom": 1.317}
{"bond": "C16:C17", "length_angstrom": 1.393}
{"bond": "C17-C18", "length_angstrom": 1.513}
{"bond": "C18-C19", "length_angstrom": 1.580}
{"bond": "C11:C5", "length_angstrom": 1.391}
{"bond": "C17:C12", "length_angstrom": 1.371}
{"bond": "C19-C16", "length_angstrom": 1.513}

{"angle": "O1-S2-O3", "value_degrees": 122.1}
{"angle": "O1-S2-N4", "value_degrees": 108.6}
{"angle": "O1-S2-C12", "value_degrees": 106.0}
{"angle": "O3-S2-N4", "value_degrees": 106.0}
{"angle": "O3-S2-C12", "value_degrees": 108.8}
{"angle": "N4-S2-C12", "value_degrees": 103.9}
{"angle": "S2-N4-C5", "value_degrees": 119.7}
{"angle": "N4-C5-C6", "value_degrees": 119.9}
{"angle": "N4-C5-C11", "value_degrees": 120.7}
{"angle": "C6-C5-C11", "value_degrees": 119.4}
{"angle": "C5-C6-N7", "value_degrees": 122.7}
{"angle": "C6-N7-C8", "value_degrees": 118.2}
{"angle": "N7-C8-C9", "value_degrees": 122.7}
{"angle": "C8-C9-O10", "value_degrees": 117.4}

CC(C)(C)CC(=O)O/N=C\c1ccc(C#N)cc1:

{"bond": "C1-C2", "length_angstrom": 1.527}
{"bond": "C2-C3", "length_angstrom": 1.527}
{"bond": "C2-C4", "length_angstrom": 1.527}
{"bond": "C2-C5", "length_angstrom": 1.544}
{"bond": "C5-C6", "length_angstrom": 1.503}
{"bond": "C6=O7", "length_angstrom": 1.192}
{"bond": "C6-O8", "length_angstrom": 1.383}
{"bond": "O8-N9", "length_angstrom": 1.403}
{"bond": "N9=C10", "length_angstrom": 1.281}
{"bond": "C10-C11", "length_angstrom": 1.469}
{"bond": "C11:C12", "length_angstrom": 1.402}
{"bond": "C12:C13", "length_angstrom": 1.386}
{"bond": "C13:C14", "length_angstrom": 1.396}
{"bond": "C14-C15", "length_angstrom": 1.434}
{"bond": "C15#N16", "length_angstrom": 1.158}
{"bond": "C14:C17", "length_angstrom": 1.395}
{"bond": "C17:C18", "length_angstrom": 1.384}
{"bond": "C18:C11", "length_angstrom": 1.401}

{"angle": "C1-C2-C3", "value_degrees": 109.8}
{"angle": "C1-C2-C4", "value_degrees": 109.4}
{"angle": "C1-C2-C5", "value_degrees": 110.4}
{"angle": "C3-C2-C4", "value_degrees": 109.4}
{"angle": "C3-C2-C5", "value_degrees": 110.6}
{"angle": "C4-C2-C5", "value_degrees": 107.2}
{"angle": "C2-C5-C6", "value_degrees": 113.1}
{"angle": "C5-C6-O7", "value_degrees": 126.8}
{"angle": "C5-C6-O8", "value_degrees": 108.9}
{"angle": "O7-C6-O8", "value_degrees": 124.3}
{"angle": "C6-O8-N9", "value_degrees": 112.3}
{"angle": "O8-N9-C10", "value_degrees": 111.8}
{"angle": "N9-C10-C11", "value_degrees": 133.7}
{"angle": "C10-C11-C12", "value_degrees": 126.0}